**Bonds broken and formed, computed (gas phase, 298.15 K, bond dissociation enthalpies in kJ/mol, ±3 kJ/mol)**

NC(=O)c1cccc(NC(=O)CBr)c1 + ammonia (N) -> NCC(=O)Nc1cccc(C(N)=O)c1 + hydrogen bromide (Br)
Broken: C-Br in NC(=O)c1cccc(NC(=O)CBr)c1 275, N-H in ammonia (N) 449
Formed: C-N in NCC(=O)Nc1cccc(C(N)=O)c1 355, Br-H in hydrogen bromide (Br) 365
ΔH = 724 - 720 = 4 kJ/mol